A molecule relaxed and distorted, computed positions (Å). Atoms in the order of the SMILES, hydrogens last

C=C[C@@H](O)C[C@@H](C=C)c1cccs1:

8.0 kcal/mol higher:
atom x y z
C1 2.409 -2.135 -2.209
C2 1.047 -1.992 -2.163
C3 0.394 -0.821 -1.535
O4 -0.464 -0.217 -2.492
C5 -0.462 -1.228 -0.386
C6 -1.203 -0.003 0.265
C7 -2.214 -0.488 1.273
C8 -2.392 -0.069 2.516
C9 -0.227 1.007 0.822
C10 -0.177 2.375 0.570
C11 0.850 3.000 1.264
C12 1.601 2.148 1.990
S13 1.035 0.548 1.890
H14 2.880 -3.048 -2.663
H15 3.063 -1.384 -1.792
H16 0.451 -2.754 -2.570
H17 1.167 -0.114 -1.202
H18 0.105 0.051 -3.278
H19 0.140 -1.715 0.369
H20 -1.250 -1.922 -0.763
H21 -1.712 0.498 -0.548
H22 -2.929 -1.249 0.866
H23 -3.127 -0.502 3.162
H24 -1.734 0.689 2.942
H25 -0.875 2.803 -0.070
H26 1.063 4.069 1.160
H27 2.476 2.387 2.586

Relaxed:
atom x y z
C1 2.408 -2.153 -2.202
C2 1.086 -2.001 -2.149
C3 0.412 -0.809 -1.545
O4 -0.428 -0.167 -2.507
C5 -0.488 -1.202 -0.388
C6 -1.198 -0.001 0.254
C7 -2.221 -0.486 1.250
C8 -2.367 -0.069 2.506
C9 -0.228 0.995 0.812
C10 -0.181 2.338 0.564
C11 0.874 3.003 1.250
C12 1.619 2.147 2.007
S13 1.037 0.538 1.894
H14 2.860 -3.029 -2.643
H15 3.071 -1.400 -1.794
H16 0.427 -2.758 -2.563
H17 1.174 -0.107 -1.189
H18 0.117 0.058 -3.264
H19 0.109 -1.726 0.363
H20 -1.239 -1.905 -0.756
H21 -1.736 0.510 -0.548
H22 -2.898 -1.243 0.866
H23 -3.145 -0.477 3.134
H24 -1.721 0.686 2.933
H25 -0.881 2.828 -0.097
H26 1.071 4.062 1.182
H27 2.470 2.372 2.627